**Computed geometry of C=C[C@@H](S/C=C\c1ccncc1)[S@@](C)=O, C11H13NOS2 (isolated molecules, Å, at the energy minimum)**

28
C11H13NOS2
H 1.0039 1.1109 1.6814
H -2.8057 1.0259 1.2517
H 0.8936 -0.4679 -2.4729
H 3.0341 -3.8481 -0.3823
H -0.9382 -2.8983 -0.0233
S -0.8986 -2.0230 -2.1896
H 0.2226 -1.0832 -4.0079
O -1.1641 -3.3453 -2.8043
S 0.2629 -0.8597 0.3224
C -1.7401 0.8892 1.1120
H 0.8194 -4.1716 -1.3205
C -0.7713 4.4573 1.6427
C -1.3631 -0.3233 0.6742
H -1.2382 5.4335 1.6558
H 1.3215 -2.1163 -3.0513
C -0.1264 -2.3863 -0.5459
C 2.2542 -3.1242 -0.1980
C 1.0370 -3.3045 -0.7076
H -2.1259 -1.0733 0.5086
C -0.9198 2.0675 1.3817
H 2.5035 -2.2719 0.4190
C 1.1272 3.2326 1.8632
C 0.5501 -1.3513 -3.0068
H 2.1914 3.2200 2.0606
C 0.4544 2.0387 1.6318
H -2.5973 3.4147 1.2323
C -1.5333 3.3240 1.4055
N 0.5461 4.4339 1.8675

Rotational constants (GHz): 1.051, 0.220, 0.205